Deprotonation enthalpies (calculated, isolated molecules, 298.15 K, ±0.03 eV)

CN(C)CC=Cc1cccc(CN)c1

ion formed	atom	deprotonation enthalpy (eV)
CN(C)CC=Cc1cccc(C[NH-])c1	N	16.863

CN(C)CC=Cc1cccc(CO)c1

ion formed	atom	deprotonation enthalpy (eV)
CN(C)CC=Cc1cccc(C[O-])c1	O	15.934

CN(C)CC=Cc1cccc(O)c1

ion formed	atom	deprotonation enthalpy (eV)
CN(C)CC=Cc1cccc([O-])c1	O	15.028